## Conformers (computed, gas phase, atoms numbered as in the SMILES, hydrogens last, ±0.1 kcal/mol)

### c1ccc2c(CCc3conn3)cccc2c1

conformer	shape	energy above the lowest (kcal/mol)
1	C4-C5-C6-C7 -77°; C5-C6-C7-C8 -60°; C6-C7-C8-C9 108°	0.00
2	C4-C5-C6-C7 -90°; C5-C6-C7-C8 65°; C6-C7-C8-C9 -95°	0.21
3	C4-C5-C6-C7 77°; C5-C6-C7-C8 -174°; C6-C7-C8-C9 -113°	0.82

### NC(=O)c1ccccc1C(N)=O

conformer	shape	energy above the lowest (kcal/mol)
1	H13-N1-C2-O3 171°; N1-C2-C4-C5 -56°; C8-C9-C10-N11 -148°; C9-C10-N11-H19 -179°; hydrogen bond N11-H···O3 1.86 Å	0.00
2	H13-N1-C2-O3 13°; N1-C2-C4-C5 -52°; C8-C9-C10-N11 -52°; C9-C10-N11-H19 -171°	2.24

### CO[C@](O)(C=O)CN

conformer	shape	energy above the lowest (kcal/mol)
1	C1-O2-C3-O4 50°; O2-C3-O4-H12 -107°; O2-C3-C5-O6 111°; O2-C3-C7-N8 171°; C3-C7-N8-H16 -174°; hydrogen bond O4-H···O6 2.04 Å	0.00
2	C1-O2-C3-O4 57°; O2-C3-O4-H12 81°; O2-C3-C5-O6 -24°; O2-C3-C7-N8 -72°; C3-C7-N8-H16 -164°; hydrogen bond O4-H···N8 2.08 Å	0.60
3	C1-O2-C3-O4 54°; O2-C3-O4-H12 -114°; O2-C3-C5-O6 120°; O2-C3-C7-N8 57°; C3-C7-N8-H16 -66°; hydrogen bond O4-H···O6 2.02 Å	0.87
4	C1-O2-C3-O4 51°; O2-C3-O4-H12 -115°; O2-C3-C5-O6 123°; O2-C3-C7-N8 -65°; C3-C7-N8-H16 -58°; hydrogen bond O4-H···O6 2.05 Å	1.12
5	C1-O2-C3-O4 -54°; O2-C3-O4-H12 -101°; O2-C3-C5-O6 119°; O2-C3-C7-N8 53°; C3-C7-N8-H16 -63°; hydrogen bond O4-H···O6 2.04 Å	1.83

### O=C1C[C@H](Br)CCN1c1ccccc1

conformer	shape	energy above the lowest (kcal/mol)
1	C7-N8-C9-C10 142°	0.00
2	C7-N8-C9-C10 -143°	0.05
3	C7-N8-C9-C10 -108°	0.11
4	C7-N8-C9-C10 110°	0.41

### C[C@H]1CNC[C@H]2[C@H]1CCC[C@H]2C(=O)O

conformer	shape	energy above the lowest (kcal/mol)
1	C10-C11-C12-O13 25°; C11-C12-O14-H33 -178°	0.00
2	C10-C11-C12-O13 38°; C11-C12-O14-H33 -178°	0.01
3	C10-C11-C12-O13 26°; C11-C12-O14-H33 -178°	1.70
4	C10-C11-C12-O13 128°; C11-C12-O14-H33 -178°	2.08
5	C10-C11-C12-O13 17°; C11-C12-O14-H33 -178°	3.74

### C[C@H]1CNC[C@H]2[C@@H]1CCC[C@H]2C(=O)O

conformer	shape	energy above the lowest (kcal/mol)
1	C10-C11-C12-O13 -22°; C11-C12-O14-H33 -19°; C1 on C2 equatorial; C11 on C6 axial; C8 on C7 equatorial; C5 on C6 equatorial; C2 on C7 axial; C12 on C11 axial; hydrogen bond O14-H···N4 1.64 Å	0.00
2	C10-C11-C12-O13 36°; C11-C12-O14-H33 -178°; C1 on C2 equatorial; C11 on C6 axial; C8 on C7 equatorial; C5 on C6 equatorial; C2 on C7 axial; C12 on C11 axial	0.89
3	C10-C11-C12-O13 -134°; C11-C12-O14-H33 -180°; C1 on C2 equatorial; C11 on C6 axial; C8 on C7 equatorial; C5 on C6 equatorial; C2 on C7 axial; C12 on C11 axial	2.60
4	C10-C11-C12-O13 12°; C11-C12-O14-H33 -179°	3.99
5	C10-C11-C12-O13 -164°; C11-C12-O14-H33 178°	5.05